A distorted molecule: computed positions (Å), relaxed positions (Å), forces (kcal/mol/Å, ±0.2) and work on the way back, half of force times distance (kcal/mol); atoms in the order of the SMILES, hydrogens last

## NC(=O)CC(=O)[C@@H](O)c1ccncc1

atom x y z x0 y0 z0 Fx Fy Fz work
N1 -2.514 2.607 -2.060 -2.511 2.639 -2.131 1.4 94.6 -98.5 5.0
C2 -1.342 2.163 -1.677 -1.335 2.123 -1.725 68.9 -47.4 -23.8 1.8
O3 -0.251 2.382 -2.284 -0.277 2.399 -2.275 -54.3 4.3 28.8 0.9
C4 -1.379 1.138 -0.540 -1.396 1.173 -0.545 -40.4 33.3 9.6 0.9
C5 -0.715 -0.125 -0.903 -0.701 -0.123 -0.937 53.2 -6.3 -22.7 0.8
O6 -1.276 -1.009 -1.465 -1.319 -1.045 -1.412 -30.2 -32.8 -12.8 0.9
C7 0.852 -0.263 -0.716 0.812 -0.208 -0.707 -43.3 65.1 50.2 2.9
O8 1.399 1.071 -0.550 1.415 1.051 -0.608 -18.5 -18.3 -47.2 1.4
C9 1.041 -0.991 0.560 1.036 -0.975 0.577 6.3 -1.6 13.5 0.1
C10 0.671 -2.349 0.744 0.665 -2.313 0.680 -25.2 24.9 -112.4 4.1
C11 0.839 -3.006 1.866 0.867 -2.970 1.884 -0.6 -26.7 65.7 0.1
N12 1.322 -2.413 2.982 1.402 -2.397 2.968 25.0 19.1 7.9 1.1
C13 1.751 -1.147 2.856 1.754 -1.116 2.852 -52.7 -22.0 -94.2 -0.2
C14 1.582 -0.330 1.626 1.594 -0.364 1.691 12.5 -69.0 79.4 3.8
H15 -2.587 3.287 -2.918 -2.514 3.230 -2.944 18.9 -42.7 53.4 1.2
H16 -3.407 2.342 -1.813 -3.379 2.338 -1.737 -34.2 -26.4 32.0 0.8
H17 -2.439 1.009 -0.193 -2.419 0.937 -0.265 24.0 -5.9 -8.4 0.8
H18 -0.824 1.605 0.229 -0.871 1.642 0.288 12.9 10.6 25.9 0.7
H19 1.256 -0.805 -1.503 1.211 -0.791 -1.542 14.1 -17.9 -40.1 0.3
H20 1.034 1.542 -1.371 1.069 1.609 -1.325 16.5 -5.1 31.8 0.8
H21 0.197 -2.884 -0.132 0.218 -2.830 -0.157 15.2 16.2 23.4 0.3
H22 0.511 -4.049 1.935 0.585 -4.010 1.989 5.7 9.5 5.2 0.5
H23 2.158 -0.668 3.658 2.192 -0.663 3.733 23.2 20.5 53.0 2.4
H24 1.958 0.644 1.773 1.907 0.668 1.650 1.6 23.9 -19.6 1.5

Sum of the work: 32.8 kcal/mol. Energy above the relaxed shape: 33.6 kcal/mol